## Electron affinities of radicals, calculated (isolated molecules, 298.15 K, from a machine-learned potential, ±0.7 kcal/mol)

radical: anion | electron affinity (kcal/mol)
N#C[C](Cc1ccc([N+](=O)[O-])cc1)OC(F)(F)F: N#C[C-](Cc1ccc([N+](=O)[O-])cc1)OC(F)(F)F | 58.9